## Isomers (calculated, gas phase, 298.15 K)

### C10H13F3N4O3 (±1.3 kJ/mol)

isomer: enthalpy above the lowest of these (kJ/mol)
CO[C@@H]1[C@@H](NC(=O)Nc2c[nH]cn2)C[C@H]1OC(F)(F)F: 0
CO[C@@H]1[C@@H](NC(=O)Nc2c[nH]cn2)C[C@@H]1OC(F)(F)F: 23
CO[C@H]1[C@@H](NC(=O)Nc2c[nH]cn2)C[C@H]1OC(F)(F)F: 15
CO[C@@H]1[C@H](NC(=O)Nc2c[nH]cn2)C[C@H]1OC(F)(F)F: 7

### C8H8N2O4S2 (±3 kJ/mol)

NS(=O)(=O)c1cc(C(=O)O)nc2c1SCC2: 0
CSc1c(O)ccc2onc(S(N)(=O)=O)c12: 201